**Computed isomers (isolated molecules, 298.15 K)**

C16H23N3O2 (±0.9 kcal/mol)

| isomer | ΔH relative to the lowest isomer listed (kcal/mol) |
| --- | --- |
| O/N=C/c1cc(CO[C@@]23CCCC[C@H]2CCNC3)ccn1 | 19.9 |
| CO[C@@H]1CCCC[C@@H]2[C@H](C1)C[C@H]2C(=O)Nc1cnccn1 | 0.0 |

C3H4N2O (±0.3 kcal/mol)

| isomer | ΔH relative to the lowest isomer listed (kcal/mol) |
| --- | --- |
| N=C=NCC=O | 21.4 |
| N#CCC(=N)O | 0.0 |
| N#CCCN=O | 54.7 |
| C#CNC(N)=O | 20.6 |
| C[C@@H](C#N)N=O | 56.9 |

C14H16N2O2 (±0.8 kcal/mol)

| isomer | ΔH relative to the lowest isomer listed (kcal/mol) |
| --- | --- |
| c1cc(N[C@@]23CN[C@@H]2CCCO3)c2cocc2c1 | 40.2 |
| O[C@@H](c1cccc2cnccc12)[C@@H]1CCNCO1 | 0.0 |
| Cc1ccc(N(C)c2ccc(O)c(NO)c2)cc1 | 35.0 |

C18H24OS (±0.3 kcal/mol)

| isomer | ΔH relative to the lowest isomer listed (kcal/mol) |
| --- | --- |
| CCO/C=C/[C@@H]1CCc2c(cc3c(c2C)CCCS3)C1 | 0.0 |
| CCO/C=C\[C@@H]1CCc2c(cc3c(c2C)CCCS3)C1 | 0.5 |